## Calculated vibrations (isolated molecules, harmonic)

### C=C[C@]12CCC[C@H]1CCS[C@@H](C)C2, C12H20S

Vibrational wavenumbers, cm⁻¹: 72, 101, 115, 126, 157, 191, 220, 235, 256, 271, 307, 344, 356, 378, 422, 458, 475, 543, 591, 652, 667, 674, 709, 739, 785, 858, 870, 905, 922, 932, 933, 949, 950, 1011, 1028, 1031, 1037, 1043, 1069, 1075, 1098, 1119, 1133, 1158, 1162, 1204, 1213, 1235, 1255, 1269, 1287, 1308, 1309, 1315, 1328, 1334, 1336, 1357, 1378, 1380, 1396, 1410, 1414, 1456, 1486, 1492, 1494, 1496, 1498, 1504, 1508, 1524, 1686, 2989, 3018, 3027, 3032, 3040, 3051, 3053, 3065, 3066, 3068, 3085, 3087, 3096, 3099, 3106, 3115, 3117, 3128, 3152, 3236
Zero-point energy: 186.7 kcal/mol
Entropy at 298.15 K (vibrations below 60 cm^-1 counted as 60): 465.0 J/(mol K)
Rotational constants (GHz): 0.871, 0.680, 0.533

### C=C[C@]12CCC[C@@H]1CCS[C@H](C)C2, C12H20S

Vibrational wavenumbers, cm⁻¹: 72, 81, 120, 149, 164, 225, 242, 258, 267, 280, 324, 336, 366, 376, 429, 447, 483, 516, 592, 635, 657, 699, 705, 726, 767, 828, 855, 890, 922, 934, 940, 958, 992, 1008, 1012, 1029, 1038, 1041, 1066, 1088, 1101, 1125, 1136, 1165, 1171, 1176, 1222, 1232, 1238, 1269, 1285, 1294, 1308, 1319, 1327, 1331, 1339, 1349, 1356, 1377, 1396, 1409, 1413, 1455, 1467, 1488, 1493, 1495, 1501, 1503, 1506, 1522, 1686, 3019, 3021, 3028, 3030, 3038, 3042, 3048, 3059, 3065, 3069, 3070, 3087, 3095, 3107, 3108, 3114, 3120, 3126, 3153, 3238
Zero-point energy: 186.7 kcal/mol
Entropy at 298.15 K (vibrations below 60 cm^-1 counted as 60): 461.9 J/(mol K)
Rotational constants (GHz): 1.086, 0.552, 0.493